## Geometry (calculated, isolated molecules, Å, at the energy minimum)

37
C12H20FN3O
N 3.3202 0.8392 2.4041
C 0.1303 -0.4945 0.0303
C 1.3852 -0.0615 -0.7167
N 1.7267 2.2203 1.7401
C -2.4746 -1.9337 0.4777
H 0.8192 2.5052 1.4159
C -3.6463 -0.2123 -0.9200
H -1.8409 -0.5947 -2.7763
H -3.4329 -2.1017 0.9677
H -3.7764 -0.9622 -1.7010
C -1.1166 -0.1995 -0.7972
H 1.5152 -1.8288 -1.9459
N 0.2288 -0.5068 -2.8842
H 0.5515 -0.1081 3.2058
H 4.9002 2.2904 2.3388
H -3.5786 0.7674 -1.3890
F -1.1188 1.1911 -1.0439
C 2.8858 2.9593 1.7664
H -2.3871 -2.6680 -0.3245
C -0.9826 -0.8670 -2.1660
H -4.5418 -0.2299 -0.3000
H -1.6919 -2.1235 1.2097
H 2.9132 3.9964 1.4890
H -0.9986 -1.9517 -2.0347
C 1.4206 -0.7473 -2.0816
H 2.2926 -0.4196 -2.6451
H 1.4790 -1.0820 2.0596
H -2.4286 0.1752 0.7923
H 1.3767 1.0216 -0.8441
H 2.2771 -0.3229 -0.1450
C 1.0054 -0.1099 2.2143
C 2.0447 0.9592 2.1233
O -0.0489 0.1203 1.2979
H 0.1780 -1.5829 0.1734
H 0.1808 0.4773 -3.1184
C 3.8543 2.0920 2.1865
C -2.4208 -0.5063 -0.0591
SMILES: CC(C)[C@]1(F)CNCC[C@H]1OCc1ncc[nH]1